Dissociation curves, calculated (isolated molecules, molecules kept rigid in the shapes that they have in contact, zero with the same shapes far apart, ±0.1 kcal/mol):

**O=CC(=O)[SiH3] and water, O, O···H**

| distance (Å) | interaction energy (kcal/mol) |
| --- | --- |
| 1.62 | -1.9 |
| 1.82 | -4.9 |
| 2.02 | -5.6 |
| 2.22 | -5.2 |
| 2.42 | -4.5 |
| 2.72 | -3.4 |
| 3.02 | -2.5 |
| 3.52 | -1.4 |
| 4.02 | -0.8 |
| 5.02 | -0.3 |
| 6.02 | -0.2 |
| 8.02 | -0.1 |

**C=C(C)S and ethylene, C=C, S···C**

| distance (Å) | interaction energy (kcal/mol) |
| --- | --- |
| 3.56 | -1.2 |
| 3.76 | -2.1 |
| 3.96 | -2.4 |
| 4.16 | -2.2 |
| 4.36 | -2.0 |
| 4.66 | -1.5 |
| 4.96 | -1.1 |
| 5.46 | -0.7 |
| 5.96 | -0.4 |
| 6.96 | -0.1 |
| 7.96 | -0.1 |
| 9.96 | 0.0 |

**N=CC[N+](=O)[O-] and acetaldehyde, CC=O, C···O**

| distance (Å) | interaction energy (kcal/mol) |
| --- | --- |
| 2.62 | -3.5 |
| 2.82 | -6.7 |
| 3.02 | -7.4 |
| 3.22 | -7.0 |
| 3.42 | -6.2 |
| 3.72 | -4.9 |
| 4.02 | -3.8 |
| 4.52 | -2.5 |
| 5.02 | -1.7 |
| 6.02 | -0.9 |
| 7.02 | -0.5 |
| 9.02 | -0.2 |

**C#CCCCN and uracil, O=c1cc[nH]c(=O)[nH]1, N···H**

| distance (Å) | interaction energy (kcal/mol) |
| --- | --- |
| 1.48 | -5.4 |
| 1.68 | -11.2 |
| 1.88 | -12.4 |
| 2.08 | -11.7 |
| 2.28 | -10.3 |
| 2.58 | -8.0 |
| 2.88 | -6.0 |
| 3.38 | -3.6 |
| 3.88 | -2.2 |
| 4.88 | -1.0 |
| 5.88 | -0.5 |
| 7.88 | -0.2 |

**acrylonitrile, C=CC#N and N-methylacetamide, CNC(C)=O, N···C**

| distance (Å) | interaction energy (kcal/mol) |
| --- | --- |
| 2.80 | -5.5 |
| 3.00 | -7.4 |
| 3.20 | -7.9 |
| 3.40 | -7.6 |
| 3.60 | -6.9 |
| 3.90 | -5.7 |
| 4.20 | -4.6 |
| 4.70 | -3.2 |
| 5.20 | -2.2 |
| 6.20 | -1.1 |
| 7.20 | -0.7 |
| 9.20 | -0.3 |

**benzonitrile, N#Cc1ccccc1 and cyclopentane, C1CCCC1, C···C**

| distance (Å) | interaction energy (kcal/mol) |
| --- | --- |
| 3.26 | -1.6 |
| 3.46 | -3.4 |
| 3.66 | -3.8 |
| 3.86 | -3.6 |
| 4.06 | -3.1 |
| 4.36 | -2.4 |
| 4.66 | -1.8 |
| 5.16 | -1.0 |
| 5.66 | -0.6 |
| 6.66 | -0.3 |
| 7.66 | -0.1 |
| 9.66 | 0.0 |